Conformers of C[S@@](=O)C[C@@](N)(O)OC(F)(F)F, calculated (isolated molecules, atoms numbered as in the SMILES, hydrogens last, from a machine-learned potential, ±0.004 eV):

conformer,shape,energy above the lowest (eV)
1,C1-S2-C4-C5 -82°; S2-C4-C5-N6 -172°; C4-C5-N6-H18 162°; C4-C5-O7-H20 42°; C4-C5-O8-C9 -161°; hydrogen bond O7-H···O3 1.75 Å,0.000
2,C1-S2-C4-C5 -80°; S2-C4-C5-N6 -175°; C4-C5-N6-H18 72°; C4-C5-O7-H20 42°; C4-C5-O8-C9 -159°; hydrogen bond O7-H···O3 1.75 Å,0.049
3,C1-S2-C4-C5 -163°; S2-C4-C5-N6 -56°; C4-C5-N6-H18 -70°; C4-C5-O7-H20 -44°; C4-C5-O8-C9 -47°; hydrogen bond O7-H···O3 1.81 Å,0.062
4,C1-S2-C4-C5 -172°; S2-C4-C5-N6 68°; C4-C5-N6-H18 -165°; C4-C5-O7-H20 -106°; C4-C5-O8-C9 -161°; hydrogen bond N6-H···O3 2.03 Å,0.080
5,C1-S2-C4-C5 -76°; S2-C4-C5-N6 -57°; C4-C5-N6-H18 41°; C4-C5-O7-H20 -161°; C4-C5-O8-C9 -91°; hydrogen bond N6-H···O3 1.97 Å,0.092